Computed conformers (gas phase, atoms numbered as in the SMILES, hydrogens last, ±0.1 kcal/mol):

**CO[C@H]1CO[C@@H](NC(=O)Nc2ccncn2)[C@@H](C)C1**

conformer	shape	energy above the lowest (kcal/mol)
1	C1-O2-C3-C4 166°; O5-C6-N7-C8 -89°; C6-N7-C8-O9 -7°; N7-C8-N10-C11 -4°; C8-N10-C11-C12 -178°; O2 on C3 equatorial; N7 on C6 axial; C18 on C17 equatorial; hydrogen bond N7-H···N16 1.90 Å	0.00
2	C1-O2-C3-C4 -73°; O5-C6-N7-C8 -69°; C6-N7-C8-O9 -158°; N7-C8-N10-C11 179°; C8-N10-C11-C12 7°; O2 on C3 equatorial; N7 on C6 axial; C18 on C17 equatorial; hydrogen bond N10-H···O5 2.04 Å	3.13
3	C1-O2-C3-C4 165°; O5-C6-N7-C8 -86°; C6-N7-C8-O9 -9°; N7-C8-N10-C11 176°; C8-N10-C11-C12 5°; O2 on C3 equatorial; N7 on C6 axial; C18 on C17 equatorial	3.49
4	C1-O2-C3-C4 78°; O5-C6-N7-C8 -84°; C6-N7-C8-O9 -9°; N7-C8-N10-C11 177°; C8-N10-C11-C12 5°; O2 on C3 equatorial; N7 on C6 axial; C18 on C17 equatorial	3.50

**CO[C@H]1CO[C@](O)(N(C)C[C@H](O)c2c(N)nnnc2N(C)C)C1**

conformer	shape	energy above the lowest (kcal/mol)
1	C1-O2-C3-C4 170°; O5-C6-O7-H30 63°; O5-C6-N8-C9 -60°; C6-N8-C10-C11 -55°; N8-C10-C11-O12 -45°; hydrogen bond O7-H···O2 2.01 Å; hydrogen bond O12-H···O5 1.90 Å; hydrogen bond N15-H···O12 2.08 Å	0.00
2	C1-O2-C3-C4 79°; O5-C6-O7-H30 65°; O5-C6-N8-C9 -174°; C6-N8-C10-C11 -160°; N8-C10-C11-O12 160°; hydrogen bond O7-H···O2 2.13 Å; hydrogen bond N15-H···O5 2.09 Å	2.11
3	C1-O2-C3-C4 79°; O5-C6-O7-H30 66°; O5-C6-N8-C9 -69°; C6-N8-C10-C11 121°; N8-C10-C11-O12 -70°; hydrogen bond O7-H···O2 1.97 Å; hydrogen bond O12-H···O7 2.04 Å	2.63
4	C1-O2-C3-C4 71°; O5-C6-O7-H30 -50°; O5-C6-N8-C9 55°; C6-N8-C10-C11 129°; N8-C10-C11-O12 -174°; hydrogen bond N15-H···N8 2.03 Å	3.78

**CO[C@H]1CO[C@@](O)(N(C)C[C@@H](O)c2c(N)nnnc2N(C)C)C1**

conformer	shape	energy above the lowest (kcal/mol)
1	C1-O2-C3-C4 171°; O5-C6-O7-H30 46°; O5-C6-N8-C9 -78°; C6-N8-C10-C11 -92°; N8-C10-C11-O12 70°; hydrogen bond O12-H···O5 1.76 Å; hydrogen bond N15-H···O12 2.18 Å	0.00
2	C1-O2-C3-C4 175°; O5-C6-O7-H30 64°; O5-C6-N8-C9 -177°; C6-N8-C10-C11 -77°; N8-C10-C11-O12 60°; hydrogen bond O7-H···O12 1.79 Å	1.88
3	C1-O2-C3-C4 -55°; O5-C6-O7-H30 61°; O5-C6-N8-C9 48°; C6-N8-C10-C11 97°; N8-C10-C11-O12 -84°; hydrogen bond O12-H···O7 1.85 Å; hydrogen bond N15-H···O12 2.12 Å	3.32
4	C1-O2-C3-C4 173°; O5-C6-O7-H30 75°; O5-C6-N8-C9 163°; C6-N8-C10-C11 75°; N8-C10-C11-O12 -65°; hydrogen bond O12-H···O5 1.86 Å; hydrogen bond N15-H···O12 1.95 Å	3.35
5	C1-O2-C3-C4 78°; O5-C6-O7-H30 45°; O5-C6-N8-C9 -73°; C6-N8-C10-C11 139°; N8-C10-C11-O12 -38°; hydrogen bond O12-H···N8 1.94 Å; hydrogen bond N15-H···O12 2.01 Å	3.40

**CO[C@H]1CO[C@H](O)[C@H](N)C1**

conformer	shape	energy above the lowest (kcal/mol)
1	C1-O2-C3-C4 75°; O5-C6-O7-H18 -84°; C6-C8-N9-H20 -71°; O2 on C3 equatorial; O7 on C6 equatorial; N9 on C8 axial; hydrogen bond O7-H···N9 2.11 Å	0.00
2	C1-O2-C3-C4 60°; O5-C6-O7-H18 -154°; C6-C8-N9-H20 -166°; O2 on C3 axial; O7 on C6 axial; N9 on C8 equatorial; hydrogen bond O7-H···N9 2.11 Å	0.08
3	C1-O2-C3-C4 72°; O5-C6-O7-H18 62°; C6-C8-N9-H20 66°; O2 on C3 axial; O7 on C6 axial; N9 on C8 equatorial	0.19
4	C1-O2-C3-C4 166°; O5-C6-O7-H18 -156°; C6-C8-N9-H20 -165°; O2 on C3 axial; O7 on C6 axial; N9 on C8 equatorial; hydrogen bond O7-H···N9 2.13 Å	0.99
5	C1-O2-C3-C4 80°; O5-C6-O7-H18 53°; C6-C8-N9-H20 64°; O2 on C3 equatorial; O7 on C6 equatorial; N9 on C8 axial	1.31